**Bonds broken and formed, computed (gas phase, 298.15 K, bond dissociation enthalpies in kJ/mol, from a machine-learned potential, ±2 kJ/mol)**

C=CN1CCC(C(C)C)C1 + hydrogen, [H][H] → propane, CCC + C=CN1CCCC1; broken C-C in C=CN1CCC(C(C)C)C1 359.3, H-H in hydrogen, [H][H] 435.4; formed C-H in propane, CCC 411.8, C-H in C=CN1CCCC1 408.3; ΔH 794.7 - 820.1 = -25.4 kJ/mol

COc1ccc(N)nc1 + bromine, BrBr → NBr + COc1ccc(Br)nc1; broken N-C in COc1ccc(N)nc1 434.6, Br-Br in bromine, BrBr 192.5; formed N-Br in NBr 217.8, C-Br in COc1ccc(Br)nc1 326.7; ΔH 627.1 - 544.5 = 82.6 kJ/mol